Vibrations (computed, gas phase, harmonic)

**CC(=O)NC[C@@H](Br)N(C)C, C6H13BrN2O**

Harmonic vibrations (cm^-1): 28, 47, 61, 74, 94, 150, 188, 194, 220, 247, 308, 320, 351, 422, 472, 493, 507, 559, 610, 673, 861, 886, 991, 1012, 1054, 1062, 1078, 1123, 1131, 1154, 1176, 1183, 1247, 1278, 1320, 1372, 1386, 1406, 1444, 1447, 1469, 1479, 1489, 1493, 1495, 1506, 1510, 1531, 1552, 1750, 3003, 3006, 3057, 3075, 3100, 3109, 3136, 3138, 3142, 3151, 3162, 3164, 3636
Zero-point energy: 5.318 eV
Entropy at 298.15 K (vibrations below 60 cm^-1 counted as 60): 477.9 J/(mol K)
Rotational constants (GHz): 1.245, 0.599, 0.472

**CC(=O)NC[C@@H](S)Br, C4H8BrNOS**

Harmonic vibrations (cm^-1): 33, 47, 74, 80, 186, 199, 260, 282, 324, 387, 458, 473, 545, 613, 663, 789, 858, 950, 988, 1014, 1060, 1081, 1143, 1205, 1272, 1281, 1332, 1395, 1407, 1463, 1479, 1495, 1547, 1750, 2694, 3058, 3071, 3126, 3138, 3140, 3158, 3651
Zero-point energy: 3.296 eV
Entropy at 298.15 K (vibrations below 60 cm^-1 counted as 60): 431.2 J/(mol K)
Rotational constants (GHz): 1.551, 0.726, 0.543

**CC(=O)O[C@@H](Br)CC(N)=O, C5H8BrNO3**

Harmonic vibrations (cm^-1): 30, 48, 55, 85, 100, 126, 153, 201, 225, 300, 343, 441, 486, 522, 576, 604, 647, 664, 752, 855, 878, 965, 1016, 1065, 1072, 1093, 1143, 1199, 1245, 1268, 1310, 1383, 1411, 1431, 1462, 1480, 1487, 1631, 1772, 1832, 3067, 3069, 3122, 3143, 3172, 3185, 3611, 3753
Zero-point energy: 3.687 eV
Entropy at 298.15 K (vibrations below 60 cm^-1 counted as 60): 465.1 J/(mol K)
Rotational constants (GHz): 1.003, 0.697, 0.466

**CC(=O)OC[C@@H](Br)Cc1ccccc1, C11H13BrO2**

Harmonic vibrations (cm^-1): 43, 44, 69, 85, 95, 106, 107, 179, 195, 247, 282, 320, 344, 408, 410, 456, 494, 567, 607, 628, 660, 710, 745, 761, 833, 854, 860, 892, 924, 939, 989, 1006, 1007, 1019, 1050, 1060, 1073, 1083, 1112, 1141, 1173, 1198, 1203, 1230, 1239, 1268, 1320, 1329, 1340, 1360, 1394, 1406, 1422, 1478, 1482, 1486, 1488, 1494, 1533, 1631, 1652, 1800, 3047, 3061, 3085, 3094, 3138, 3139, 3154, 3171, 3176, 3180, 3187, 3197, 3208
Zero-point energy: 5.962 eV
Entropy at 298.15 K (vibrations below 60 cm^-1 counted as 60): 504.7 J/(mol K)
Rotational constants (GHz): 0.858, 0.317, 0.266

**CC(=O)OC[C@@H](Br)N(C)C, C6H12BrNO2**

Harmonic vibrations (cm^-1): 48, 53, 74, 96, 133, 157, 170, 210, 234, 253, 264, 356, 398, 430, 464, 550, 598, 630, 660, 804, 871, 990, 1005, 1066, 1071, 1079, 1087, 1126, 1148, 1178, 1188, 1247, 1271, 1311, 1378, 1388, 1413, 1443, 1449, 1480, 1485, 1488, 1492, 1498, 1507, 1520, 1528, 1805, 2998, 3008, 3067, 3096, 3111, 3116, 3137, 3143, 3144, 3172, 3183, 3183
Zero-point energy: 4.987 eV
Entropy at 298.15 K (vibrations below 60 cm^-1 counted as 60): 466.6 J/(mol K)
Rotational constants (GHz): 1.641, 0.493, 0.440

**CC(=O)OC[C@@H](C)Br, C5H9BrO2**

Harmonic vibrations (cm^-1): 48, 58, 83, 91, 207, 240, 269, 302, 313, 420, 458, 607, 636, 698, 849, 909, 948, 1001, 1032, 1073, 1074, 1148, 1174, 1243, 1270, 1316, 1373, 1404, 1416, 1424, 1480, 1488, 1488, 1497, 1503, 1803, 3044, 3067, 3090, 3116, 3132, 3141, 3143, 3159, 3183
Zero-point energy: 3.745 eV
Entropy at 298.15 K (vibrations below 60 cm^-1 counted as 60): 418.4 J/(mol K)
Rotational constants (GHz): 3.607, 0.573, 0.535